Computed tautomers (gas phase, 298.15 K, ±0.016 eV)

tautomer A	tautomer B	ΔH (A to B) (eV)	ΔG (A to B) (eV)
CC(O)=CS	CC(=O)CS	-0.226	-0.263
CC(O)=CS	C=C(O)CS	0.233	0.239
CC(O)=CS	CC(O)C=S	0.344	0.350
CCC=C(C)NC(C)=O	C=C(O)N=C(C)CCC	0.813	0.857
CCC=C(C)NC(C)=O	CCC=C(C)N=C(C)O	0.358	0.387
CCC=C(C)NC(C)=O	C=C(O)NC(C)=CCC	1.027	1.053
CCC=C(C)NC(C)=O	CCCC(C)=NC(C)=O	0.069	0.062
COC=C(C)CC(C)=O	COC=C(C)C=C(C)O	0.252	0.289
COC=C(C)CC(C)=O	C=C(O)CC(C)=COC	0.464	0.505
COC=C(C)O	COCC(C)=O	-0.311	-0.333
COC=C(C)O	C=C(O)COC	0.127	0.153
C#CC=C(C)O	C#CCC(=C)O	0.372	0.371
C#CC=C(C)O	(2-oxopropyl)acetylene (C#CCC(C)=O)	-0.108	-0.141
C#CC=C(O)CCCl	C#CCC(O)=CCCl	0.272	0.271
C#CC=C(O)CCCl	C#CCC(=O)CCCl	-0.119	-0.151